A distorted molecule, calculated positions (Å) and forces (kJ/mol/Å, ±0.9). Atoms in the order of the SMILES, hydrogens last

**CC(=O)N/C=C\[C@H](C=O)Cc1ccccc1**

Energy above the relaxed shape: 28.8 kJ/mol

Positions:
C1 -0.642 3.307 0.075
C2 -1.676 2.239 0.314
O3 -2.731 2.444 0.877
N4 -1.321 0.992 -0.152
C5 -2.151 -0.117 0.186
C6 -1.830 -1.370 -0.312
C7 -0.704 -1.759 -1.231
C8 -1.207 -2.827 -2.177
O9 -0.681 -3.900 -2.339
C10 0.570 -2.206 -0.500
C11 1.211 -1.052 0.217
C12 1.996 -0.138 -0.491
C13 2.532 0.981 0.139
C14 2.290 1.201 1.492
C15 1.516 0.293 2.207
C16 0.982 -0.825 1.573
H17 -0.208 3.227 -0.920
H18 0.161 3.194 0.803
H19 -1.107 4.279 0.201
H20 -0.384 0.872 -0.500
H21 -2.929 0.078 0.771
H22 -2.485 -2.159 0.033
H23 -0.464 -0.899 -1.871
H24 -2.128 -2.561 -2.726
H25 0.315 -3.000 0.201
H26 1.259 -2.633 -1.230
H27 2.195 -0.311 -1.541
H28 3.143 1.674 -0.423
H29 2.709 2.065 1.986
H30 1.327 0.455 3.259
H31 0.373 -1.523 2.132

Forces:
C1 -3.4 7.0 1.4
C2 23.8 1.9 -14.3
O3 -6.8 1.3 3.9
N4 -124.2 -15.0 70.8
C5 522.0 -212.3 -407.7
C6 -110.6 154.4 114.2
C7 -4.2 24.8 6.5
C8 -8.1 -1.1 0.4
O9 2.5 0.1 0.2
C10 1.4 2.1 0.0
C11 1.0 -1.0 1.0
C12 -1.6 0.3 4.0
C13 0.4 0.6 -1.7
C14 -2.1 -4.7 -1.0
C15 0.6 2.4 3.7
C16 -0.6 -1.0 -2.5
H17 1.3 -0.6 -1.4
H18 1.5 0.0 1.2
H19 1.5 -0.1 -0.4
H20 -8.8 -23.5 7.3
H21 -290.4 76.7 220.5
H22 2.8 -15.2 -4.8
H23 1.2 -0.1 0.2
H24 0.8 0.6 0.1
H25 -0.1 -1.1 1.1
H26 -2.3 1.2 0.7
H27 0.9 -0.1 -2.4
H28 -0.3 -0.2 0.6
H29 0.9 2.6 1.0
H30 0.4 -0.3 -2.6
H31 0.5 0.4 0.0